## Vibrations, computed (isolated molecules, harmonic)

### CO[C@]1(OC(F)(F)F)[C@@H](C(F)(F)F)[C@@H]([N+](=O)[O-])C[C@@H](Cl)[C@]1(C)CN, C11H15ClF6N2O4

Vibrational wavenumbers, cm⁻¹: 30, 52, 63, 72, 82, 96, 106, 123, 135, 145, 158, 179, 187, 199, 208, 217, 222, 245, 252, 259, 279, 283, 295, 306, 336, 345, 372, 381, 384, 448, 454, 470, 507, 513, 544, 557, 576, 590, 602, 629, 677, 683, 699, 732, 744, 780, 787, 832, 847, 865, 885, 913, 946, 955, 980, 997, 1022, 1075, 1090, 1108, 1120, 1128, 1140, 1157, 1174, 1185, 1189, 1200, 1206, 1226, 1241, 1248, 1264, 1267, 1279, 1297, 1309, 1328, 1335, 1362, 1378, 1392, 1394, 1402, 1418, 1428, 1442, 1491, 1498, 1504, 1518, 1519, 1525, 1526, 1620, 1662, 3051, 3070, 3078, 3096, 3101, 3110, 3117, 3125, 3143, 3148, 3168, 3185, 3187, 3534, 3634
Zero-point energy: 7.788 eV
Entropy at 298.15 K (vibrations below 60 cm^-1 counted as 60): 661.0 J/(mol K)
Rotational constants (GHz): 0.263, 0.241, 0.170

### COc1cccc(C(=O)OCC(C)C)c1, C12H16O3

Vibrational wavenumbers, cm⁻¹: 24, 39, 51, 75, 98, 137, 156, 216, 219, 225, 239, 269, 285, 303, 351, 376, 425, 440, 458, 465, 530, 559, 582, 679, 694, 770, 796, 822, 842, 882, 903, 926, 936, 941, 965, 988, 996, 1013, 1034, 1082, 1102, 1139, 1163, 1178, 1183, 1205, 1209, 1214, 1272, 1310, 1317, 1325, 1347, 1364, 1382, 1408, 1416, 1431, 1467, 1488, 1494, 1497, 1502, 1507, 1512, 1517, 1519, 1528, 1641, 1653, 1769, 3025, 3029, 3031, 3051, 3069, 3094, 3101, 3106, 3118, 3124, 3130, 3161, 3192, 3210, 3228, 3230
Zero-point energy: 7.113 eV
Entropy at 298.15 K (vibrations below 60 cm^-1 counted as 60): 516.5 J/(mol K)
Rotational constants (GHz): 1.367, 0.266, 0.236

### C=C[C@H](CCO)O/C=C/SC, C8H14O2S

Vibrational wavenumbers, cm⁻¹: 19, 41, 59, 63, 83, 105, 155, 178, 196, 208, 269, 306, 337, 376, 390, 451, 496, 521, 547, 690, 728, 806, 824, 885, 908, 932, 945, 956, 975, 994, 1003, 1020, 1074, 1105, 1129, 1169, 1186, 1238, 1245, 1269, 1313, 1322, 1335, 1354, 1363, 1390, 1405, 1454, 1466, 1472, 1474, 1490, 1520, 1673, 1694, 2989, 3014, 3045, 3046, 3097, 3099, 3138, 3144, 3146, 3162, 3165, 3176, 3239, 3807
Zero-point energy: 5.695 eV
Entropy at 298.15 K (vibrations below 60 cm^-1 counted as 60): 496.9 J/(mol K)
Rotational constants (GHz): 1.258, 0.445, 0.344